# Computed proton affinities (isolated molecules, 298.15 K, ±0.4 kcal/mol)

## COOCF

ion formed: atom; proton affinity (kcal/mol)
- C[OH+]OCF: O; 172.8
- CO[OH+]CF: O; 167.3

## COOCN

- COOC[NH3+]: N; 212.8

## COOCN(C)C

- COOC[NH+](C)C: N; 227.3

## COOCNC(C)=O

- COOCNC(C)=[OH+]: O; 216.3

## COOCP(C)C

- COOC[PH+](C)C: P; 226.7
- CO[OH+]CP(C)C: O; 188.0

## COOCS(C)(=O)=O

- COOCS(C)(=O)=[OH+]: O; 196.2